# Reaction enthalpies from bond strengths (calculated, isolated molecules, 298.15 K, bond dissociation enthalpies in kJ/mol, ±2 kJ/mol)

N#CCC(CC(F)F)N=O + methane (C) -> CCC#N + O=NCCC(F)F; broken C-C in N#CCC(CC(F)F)N=O 214.1, C-H in methane (C) 438.0; formed C-C in CCC#N 350.1, C-H in O=NCCC(F)F 292.7; ΔH 652.1 - 642.8 = 9.3 kJ/mol